## Vibrations (computed, isolated molecules, harmonic)

### Fc1nncn1CNc1ccccc1, C9H9FN4

Vibrational wavenumbers, cm⁻¹: 8, 19, 47, 108, 149, 218, 308, 314, 404, 411, 450, 498, 512, 568, 626, 664, 681, 686, 706, 716, 764, 784, 808, 827, 837, 906, 954, 979, 1000, 1015, 1028, 1035, 1051, 1099, 1141, 1174, 1200, 1212, 1220, 1276, 1288, 1334, 1360, 1383, 1420, 1471, 1478, 1494, 1535, 1541, 1558, 1618, 1646, 1656, 3107, 3162, 3171, 3182, 3194, 3200, 3214, 3271, 3570
Zero-point energy: 468.1 kJ/mol
Entropy at 298.15 K (vibrations below 60 cm^-1 counted as 60): 443.8 J/(mol K)
Rotational constants (GHz): 1.371, 0.436, 0.409

### C#C[C@@H]1CC[C@@H](C(F)(F)F)CC1, C9H11F3

Vibrational wavenumbers, cm⁻¹: 59, 70, 114, 159, 187, 231, 260, 267, 344, 393, 436, 456, 467, 521, 524, 565, 579, 650, 650, 705, 793, 806, 863, 918, 922, 964, 987, 1046, 1070, 1079, 1115, 1123, 1160, 1177, 1215, 1251, 1269, 1291, 1305, 1323, 1340, 1340, 1371, 1371, 1387, 1406, 1433, 1490, 1497, 1501, 1512, 2173, 3016, 3035, 3036, 3041, 3042, 3051, 3097, 3099, 3103, 3106, 3464
Zero-point energy: 485.8 kJ/mol
Entropy at 298.15 K (vibrations below 60 cm^-1 counted as 60): 434.0 J/(mol K)
Rotational constants (GHz): 2.474, 0.456, 0.423

### FC(F)(F)C1(CCn2ccnn2)CC1, C8H10F3N3

Vibrational wavenumbers, cm⁻¹: 42, 49, 70, 81, 151, 186, 231, 264, 302, 312, 370, 404, 442, 500, 532, 584, 615, 654, 674, 715, 746, 790, 792, 871, 877, 882, 960, 964, 972, 993, 1027, 1052, 1064, 1080, 1091, 1106, 1141, 1148, 1161, 1191, 1207, 1214, 1263, 1288, 1311, 1332, 1358, 1405, 1411, 1441, 1474, 1484, 1499, 1510, 1518, 1531, 3057, 3090, 3108, 3152, 3155, 3159, 3246, 3257, 3277, 3297
Zero-point energy: 485.3 kJ/mol
Entropy at 298.15 K (vibrations below 60 cm^-1 counted as 60): 459.7 J/(mol K)
Rotational constants (GHz): 1.327, 0.477, 0.465

### FC(F)(F)CS[C@]12CCCC[C@H]1CO[C@@H](Cl)N2, C10H15ClF3NOS

Vibrational wavenumbers, cm⁻¹: 30, 47, 58, 89, 113, 128, 159, 174, 206, 234, 252, 294, 343, 344, 353, 385, 386, 404, 415, 451, 464, 528, 536, 546, 576, 618, 646, 655, 682, 759, 796, 810, 854, 861, 870, 875, 924, 932, 939, 998, 1015, 1037, 1061, 1076, 1097, 1116, 1152, 1167, 1174, 1177, 1192, 1222, 1247, 1274, 1282, 1292, 1304, 1314, 1315, 1325, 1345, 1366, 1374, 1390, 1394, 1398, 1408, 1431, 1449, 1485, 1491, 1497, 1499, 1509, 1518, 3030, 3035, 3040, 3045, 3050, 3057, 3079, 3085, 3085, 3091, 3106, 3128, 3151, 3169, 3561
Zero-point energy: 668.9 kJ/mol
Entropy at 298.15 K (vibrations below 60 cm^-1 counted as 60): 532.9 J/(mol K)
Rotational constants (GHz): 0.542, 0.272, 0.222